# Reaction energies (calculated, isolated molecules, 298.15 K, machine-learned potential, ±0.7 kcal/mol)

reaction: reaction enthalpy (kcal/mol); ΔG (kcal/mol); log10 K
CC(=O)C=CC(O)C1CO1 + bromine (BrBr) ⇌ CC(=O)C(Br)C(Br)C(O)C1CO1: -26.0; -14.1; 10.3
CC(=O)C=CC(O)C1CO1 + hydrogen ([H][H]) ⇌ CC(O)C=CC(O)C1CO1: -11.4; -2.8; 2.0
CC(=O)CC(O)C=CC=O + methylamine (CN) ⇌ CN=CC=CC(O)CC(C)=O + water (O): -3.4; -2.4; 1.8
CC(=O)CC(O)C=CC=O + water (O) ⇌ CC(=O)CC(O)C(O)CC=O: -11.9; -0.2; 0.1
CC(=O)CC(O)C=CCO + 1,3-butadiene (C=CC=C) ⇌ CC(=O)CC(O)C1CC=CCC1CO: -39.2; -22.8; 16.7
CC(=O)CC(O)C=CCO + chlorine (ClCl) ⇌ O=C(CCl)CC(O)C=CCO + hydrogen chloride (Cl): -24.1; -23.2; 17.0
CC(=O)CC(O)C=CF + methylamine (CN) ⇌ CN=C(C)CC(O)C=CF + water (O): -1.3; 0.0; -0.0
CC(=O)CC(O)C=CF + hydroxylamine (NO) ⇌ CC(CC(O)C=CF)=NO + water (O): -10.1; -8.5; 6.2
CC(=O)CC(O)C=Cc1ccc([N+](=O)[O-])cc1 + methylamine (CN) ⇌ CN=C(C)CC(O)C=Cc1ccc([N+](=O)[O-])cc1 + water (O): -0.9; 0.3; -0.2
CC(=O)CC(O)C=Cc1ccc([N+](=O)[O-])cc1 + methane (C) ⇌ ethane (CC) + O=CCC(O)C=Cc1ccc([N+](=O)[O-])cc1: 10.7; 10.0; -7.3
CC(=O)NC(O)C=CC=O + chlorine (ClCl) ⇌ CC(=O)NC(O)(Cl)C=CC=O + hydrogen chloride (Cl): -30.4; -29.5; 21.6
CC(=O)NC(O)C=CC=O + methane (C) ⇌ formaldehyde (C=O) + CC=CC(O)NC(C)=O: 11.4; 10.0; -7.3
CC(=O)NC(O)C=CCc1ccccc1 + chlorine (ClCl) ⇌ O=C(CCl)NC(O)C=CCc1ccccc1 + hydrogen chloride (Cl): -25.6; -24.4; 17.9
CC(=O)NC(O)C=CCc1ccccc1 + methane (C) ⇌ allylbenzene (C=CCc1ccccc1) + CC(=O)NC(C)O: 3.7; 1.0; -0.7
CC(=O)NC=CC(O)CC(=O)O + hydrogen chloride (Cl) ⇌ CC(=O)NCC(Cl)C(O)CC(=O)O: -10.6; 0.4; -0.3
CC(=O)NC=CC(O)CC(=O)O + chlorine (ClCl) ⇌ CC(=O)NC=CC(O)C(Cl)C(=O)O + hydrogen chloride (Cl): -21.9; -21.7; 15.9